**Effects of one substituent, calculated (isolated molecules, 298.15 K, ±0.6 kcal/mol)**

Addition of methanol to the carbonyl group with CO

substituent: molecule, product, reaction enthalpy (kcal/mol)
carbamoyl: NC(=O)CC(=O)CCl, COC(O)(CCl)CC(N)=O, -15.7
dimethylamino: CN(C)CC(=O)CCl, COC(O)(CCl)CN(C)C, -13.8
acetoxy: CC(=O)OCC(=O)CCl, COC(O)(CCl)COC(C)=O, -12.0
benzyl: O=C(CCl)CCc1ccccc1, COC(O)(CCl)CCc1ccccc1, -11.6
aminomethyl: NCCC(=O)CCl, COC(O)(CCl)CCN, -8.8

Bond dissociation enthalpy

substituent: molecule, product, bond dissociation enthalpy (kcal/mol)
methyl: CCC(=O)c1cccc(CO)c1, CCC(=O)c1[c]ccc(CO)c1 + [H], 111.9
aminomethyl: NCCC(=O)c1cccc(CO)c1, NCCC(=O)c1[c]ccc(CO)c1 + [H], 111.9
nitro: O=C(C[N+](=O)[O-])c1cccc(CO)c1, O=C(C[N+](=O)[O-])c1[c]ccc(CO)c1 + [H], 112.2
methoxycarbonyl: COC(=O)CC(=O)c1cccc(CO)c1, COC(=O)CC(=O)c1[c]ccc(CO)c1 + [H], 112.4
acetyl: CC(=O)CC(=O)c1cccc(CO)c1, CC(=O)CC(=O)c1[c]ccc(CO)c1 + [H], 113.1

Proton affinity

substituent: molecule, product, proton affinity (kcal/mol)
acetoxy: CC(=O)ONC(=O)NC1CC1, CC(=O)ONC(=[OH+])NC1CC1, 215.6
silyl: O=C(N[SiH3])NC1CC1, [OH+]=C(N[SiH3])NC1CC1, 216.2
2-furyl: O=C(Nc1ccco1)NC1CC1, [OH+]=C(Nc1ccco1)NC1CC1, 219.4
ethyl: CCNC(=O)NC1CC1, CCNC(=[OH+])NC1CC1, 221.5
isopropyl: CC(C)NC(=O)NC1CC1, CC(C)NC(=[OH+])NC1CC1, 222.8